Computed heats of reaction (isolated molecules, 298.15 K, ±3 kJ/mol)

reaction,type,reaction enthalpy (kJ/mol)
CCN=CCF + ClCl → CC(Cl)N=CCF + Cl,chlorination of a saturated carbon,-137.1
OCc1cc[nH]c1O + ClCl → OCc1cc(Cl)[nH]c1O + Cl,chlorination of the aromatic ring,-111.3
CC#CC(COC(F)(F)F)N=O + C → CC#CC(C)N=O + COC(F)(F)F,exchange of groups with methane,11.7